Electron affinities of radicals (calculated, isolated molecules, 298.15 K, from a machine-learned potential, ±0.6 kcal/mol)

radical,anion,electron affinity (kcal/mol)
CC(C)c1cccc2ccc(C([O])=O)cc12,CC(C)c1cccc2ccc(C(=O)[O-])cc12,85.0